Proton affinities, calculated (isolated molecules, 298.15 K, machine-learned potential, ±0.5 kcal/mol)

CS(=O)(=O)CS(=O)(=O)NCc1ccccc1

ion formed,atom,proton affinity (kcal/mol)
CS(=O)(=O)CS(=O)(=[OH+])NCc1ccccc1,O,194.1
CS(=O)(=[OH+])CS(=O)(=O)NCc1ccccc1,O,194.1

CC(C)(C)C(N)C(=O)OCC=O

ion formed,atom,proton affinity (kcal/mol)
CC(C)(C)C([NH3+])C(=O)OCC=O,N,224.2

c1cc2nnncc2c2c1CC2

ion formed,atom,proton affinity (kcal/mol)
c1cc2n[nH+]ncc2c2c1CC2,N,224.5
c1cc2nn[nH+]cc2c2c1CC2,N,221.5
c1cc2[nH+]nncc2c2c1CC2,N,217.2